## Calculated conformers (gas phase, atoms numbered as in the SMILES, hydrogens last, ±0.1 kcal/mol)

### C=C(C)/C=C/OCC(C)=O

| conformer | shape | energy above the lowest (kcal/mol) |
| --- | --- | --- |
| 1 | C1-C2-C4-C5 179°; C4-C5-O6-C7 -3°; C5-O6-C7-C8 74°; O6-C7-C8-C9 26° | 0.00 |
| 2 | C1-C2-C4-C5 -180°; C4-C5-O6-C7 0°; C5-O6-C7-C8 179°; O6-C7-C8-C9 -4° | 0.36 |
| 3 | C1-C2-C4-C5 180°; C4-C5-O6-C7 -165°; C5-O6-C7-C8 77°; O6-C7-C8-C9 21° | 1.70 |
| 4 | C1-C2-C4-C5 180°; C4-C5-O6-C7 0°; C5-O6-C7-C8 74°; O6-C7-C8-C9 -172° | 2.14 |
| 5 | C1-C2-C4-C5 -180°; C4-C5-O6-C7 0°; C5-O6-C7-C8 180°; O6-C7-C8-C9 -180° | 2.60 |

### C=C(C)/C=C\OCC(C)=O

| conformer | shape | energy above the lowest (kcal/mol) |
| --- | --- | --- |
| 1 | C1-C2-C4-C5 -180°; C4-C5-O6-C7 -163°; C5-O6-C7-C8 77°; O6-C7-C8-C9 19° | 0.00 |
| 2 | C1-C2-C4-C5 -178°; C4-C5-O6-C7 -172°; C5-O6-C7-C8 -174°; O6-C7-C8-C9 8° | 0.37 |
| 3 | C1-C2-C4-C5 -180°; C4-C5-O6-C7 -179°; C5-O6-C7-C8 180°; O6-C7-C8-C9 2° | 0.39 |
| 4 | C1-C2-C4-C5 179°; C4-C5-O6-C7 -179°; C5-O6-C7-C8 -73°; O6-C7-C8-C9 -177° | 1.54 |

### CS(=O)(=O)NCC#N

| conformer | shape | energy above the lowest (kcal/mol) |
| --- | --- | --- |
| 1 | C1-S2-N5-C6 -74°; S2-N5-C6-C7 83° | 0.00 |
| 2 | C1-S2-N5-C6 103°; S2-N5-C6-C7 -171° | 1.48 |
| 3 | C1-S2-N5-C6 -109°; S2-N5-C6-C7 -84° | 1.85 |
| 4 | C1-S2-N5-C6 -71°; S2-N5-C6-C7 -163° | 2.58 |

### FC(F)Cc1ccccc1Br

| conformer | shape | energy above the lowest (kcal/mol) |
| --- | --- | --- |
| 1 | F1-C2-C4-C5 -65°; C2-C4-C5-C6 96° | 0.00 |
| 2 | F1-C2-C4-C5 56°; C2-C4-C5-C6 83° | 1.60 |
| 3 | F1-C2-C4-C5 171°; C2-C4-C5-C6 11° | 1.90 |

### CS(=O)(=O)c1cc2ccc(S)cc2o1

| conformer | shape | energy above the lowest (kcal/mol) |
| --- | --- | --- |
| 1 | C1-S2-C5-C6 116°; C9-C10-S11-H21 -179° | 0.00 |
| 2 | C1-S2-C5-C6 114°; C9-C10-S11-H21 6° | 0.08 |

### CC(=O)C[C@@H]1C(=O)NC(=O)[C@@H]1C(F)F

| conformer | shape | energy above the lowest (kcal/mol) |
| --- | --- | --- |
| 1 | C1-C2-C4-C5 -166°; C2-C4-C5-C6 -164°; C9-C11-C12-F13 177° | 0.00 |
| 2 | C1-C2-C4-C5 142°; C2-C4-C5-C6 -73°; C9-C11-C12-F13 -67° | 1.71 |
| 3 | C1-C2-C4-C5 -179°; C2-C4-C5-C6 63°; C9-C11-C12-F13 80° | 1.97 |
| 4 | C1-C2-C4-C5 170°; C2-C4-C5-C6 -169°; C9-C11-C12-F13 -56° | 2.33 |